## Computed reaction thermochemistry (gas phase, 298.15 K, from a machine-learned potential, ±2 kJ/mol)

| reaction | type | reaction enthalpy (kJ/mol) |
| --- | --- | --- |
| C=NCOc1ccccc1 + ClCl (chlorine) = C=NC(Cl)Oc1ccccc1 + Cl (hydrogen chloride) | chlorination of a saturated carbon | -120 |
| C=NCOc1ccccc1 + [H][H] (hydrogen) = CNCOc1ccccc1 | hydrogenation of the C=N bond | -106 |
| C=NCOc1ccccc1 + O[N+](=O)[O-] (nitric acid) = C=NCOc1cccc([N+](=O)[O-])c1 + O (water) | nitration of the aromatic ring with nitric acid | -127 |
| C=NCOc1ccccc1 + ClCl (chlorine) = C=NCOc1ccc(Cl)cc1 + Cl (hydrogen chloride) | chlorination of the aromatic ring | -121 |
| C=NCP(C)C + ClCl (chlorine) = C=NC(Cl)P(C)C + Cl (hydrogen chloride) | chlorination of a saturated carbon | -131 |
| C=NCP(C)C + ClCl (chlorine) = C=NCP(C)CCl + Cl (hydrogen chloride) | chlorination of a saturated carbon | -104 |
| C=NCP(C)C + [H][H] (hydrogen) = CNCP(C)C | hydrogenation of the C=N bond | -93 |
| C=NC[N+](=O)[O-] + 3 [H][H] (hydrogen) = C=NCN + 2 O (water) | reduction of the nitro group with hydrogen | -456 |
| C=NC[N+](=O)[O-] + [H][H] (hydrogen) = CNC[N+](=O)[O-] | hydrogenation of the C=N bond | -131 |
| C=NC[N+](=O)[O-] + ClCl (chlorine) = C=NC(Cl)[N+](=O)[O-] + Cl (hydrogen chloride) | chlorination of a saturated carbon | -114 |
| C=NC[Si](C)(C)C + [H][H] (hydrogen) = CNC[Si](C)(C)C | hydrogenation of the C=N bond | -90 |
| C=NC[Si](C)(C)C + ClCl (chlorine) = C=NC(Cl)[Si](C)(C)C + Cl (hydrogen chloride) | chlorination of a saturated carbon | -139 |
| C=NC[Si](C)(C)C + ClCl (chlorine) = C=NC[Si](C)(C)CCl + Cl (hydrogen chloride) | chlorination of a saturated carbon | -110 |